Calculated positions (pm), relaxed molecules. Atoms in the order of the SMILES, hydrogens last

## Cc1ccc(/C=C\[C@@H]2C[C@H]2CC#N)cc1

atom x y z
C1 -434.9 -56.2 -127.4
C2 -284.9 -58.9 -134.2
C3 -217.6 -38.7 -254.7
C4 -78.7 -39.9 -260.1
C5 -2.5 -59.9 -144.8
C6 144.5 -60.3 -153.0
C7 228.8 -1.7 -66.9
C8 191.0 82.1 48.3
C9 292.5 179.0 104.3
C10 254.1 57.6 183.3
C11 168.9 75.3 306.6
C12 82.1 -40.5 329.6
N13 13.7 -132.6 344.4
C14 -70.1 -82.5 -24.4
C15 -208.8 -81.9 -19.5
H16 -478.8 -60.5 -226.9
H17 -473.0 -140.1 -69.5
H18 -470.0 35.3 -79.5
H19 -274.5 -22.3 -345.2
H20 -28.7 -24.5 -354.8
H21 187.4 -111.7 -238.2
H22 335.3 -12.4 -84.5
H23 87.8 114.5 51.0
H24 390.1 180.4 58.2
H25 256.7 274.9 138.8
H26 326.1 -22.8 188.2
H27 105.3 163.2 295.5
H28 230.5 90.7 395.3
H29 -14.0 -104.4 65.5
H30 -258.3 -101.0 74.7

Bonds of each atom but hydrogen, with their lengths:
C1: C2 150.2, H16 108.8, H17 108.8, H18 109.1
C2: C1 150.2, C3 139.5, C15 139.6
C3: C2 139.5, C4 139.0, H19 108.2
C4: C3 139.0, C5 139.6, H20 108.2
C5: C4 139.6, C6 147.2, C14 139.9
C6: C5 147.2, C7 134.0, H21 108.4
C7: C6 134.0, C8 147.4, H22 108.5
C8: C7 147.4, C9 151.1, C10 151.0, H23 108.2
C9: C8 151.1, C10 149.8, H24 107.9, H25 108.0
C10: C8 151.0, C9 149.8, C11 150.9, H26 108.0
C11: C10 150.9, C12 146.5, H27 109.1, H28 109.1
C12: C11 146.5, N13 115.7
N13: C12 115.7
C14: C5 139.9, C15 138.8, H29 108.2
C15: C2 139.6, C14 138.8, H30 108.1

Double bond: C6=C7
Triple bond: C12#N13
Aromatic bonds: C2:C3, C2:C15, C3:C4, C4:C5, C5:C14, C14:C15

Angles: C1–C2–C3 121°, C1–C2–C15 121°, C3–C2–C15 118°, C2–C3–C4 121°, C3–C4–C5 121°, C4–C5–C6 120°, C4–C5–C14 118°, C6–C5–C14 122°, C5–C6–C7 126°, C6–C7–C8 126°, C7–C8–C9 119°, C7–C8–C10 120°, C9–C8–C10 59°, C8–C9–C10 60°, C8–C10–C9 60°, C8–C10–C11 118°, C9–C10–C11 119°, C10–C11–C12 112°, C11–C12–N13 178°, C5–C14–C15 121°, C2–C15–C14 121°

## C=CO[C@@H](Br)C=C

atom x y z
C1 -175.6 165.7 -68.1
C2 -117.8 129.5 46.0
O3 -13.4 42.9 63.2
C4 33.5 -24.9 -47.0
Br5 145.9 93.1 -162.0
C6 118.0 -140.2 -6.7
C7 142.5 -173.8 119.7
H8 -143.1 132.5 -165.3
H9 -258.3 234.7 -62.9
H10 -149.4 167.3 142.0
H11 -47.5 -53.5 -113.9
H12 159.1 -196.9 -89.0
H13 102.0 -116.8 201.9
H14 204.3 -259.4 142.3

Bonds of each atom but hydrogen, with their lengths:
C1: C2 132.9, H8 107.7, H9 107.8
C2: C1 132.9, O3 136.7, H10 107.9
O3: C2 136.7, C4 137.6
C4: O3 137.6, Br5 199.5, C6 148.5, H11 108.9
Br5: C4 199.5
C6: C4 148.5, C7 133.1, H12 108.1
C7: C6 133.1, H13 107.9, H14 108.0

Double bonds: C1=C2, C6=C7

Angles: C1–C2–O3 128°, C2–O3–C4 118°, O3–C4–Br5 111°, O3–C4–C6 111°, Br5–C4–C6 107°, C4–C6–C7 124°

## CC(=O)C/C=C(\C(F)F)C1CC1

atom x y z
C1 -315.2 69.9 180.9
C2 -199.6 57.4 85.3
O3 -213.5 13.3 -26.6
C4 -64.9 102.5 139.8
C5 51.9 76.2 49.6
C6 89.3 -40.8 -2.9
C7 18.0 -170.3 24.4
F8 107.6 -272.9 27.3
F9 -43.2 -170.3 146.2
C10 198.4 -53.6 -102.9
C11 236.5 60.1 -192.6
C12 161.6 -57.1 -249.4
H13 -305.5 -7.9 256.8
H14 -313.2 165.9 232.3
H15 -408.9 57.0 127.8
H16 -73.5 209.7 158.7
H17 -52.4 56.1 237.8
H18 110.0 162.8 20.4
H19 -57.5 -193.5 -50.6
H20 278.4 -120.6 -74.5
H21 182.6 153.2 -183.4
H22 341.0 70.6 -217.5
H23 214.4 -126.4 -313.2
H24 57.7 -41.3 -273.9

Bonds of each atom but hydrogen, with their lengths:
C1: C2 150.5, H13 109.1, H14 108.9, H15 108.5
C2: C1 150.5, O3 121.1, C4 152.1
O3: C2 121.1
C4: C2 152.1, C5 149.9, H16 109.2, H17 109.1
C5: C4 149.9, C6 133.6, H18 108.3
C6: C5 133.6, C7 150.3, C10 148.5
C7: C6 150.3, F8 136.2, F9 136.3, H19 108.9
F8: C7 136.2
F9: C7 136.3
C10: C6 148.5, C11 149.8, C12 151.1, H20 108.1
C11: C10 149.8, C12 150.2, H21 108.0, H22 107.9
C12: C10 151.1, C11 150.2, H23 108.0, H24 107.9

Double bonds: C2=O3, C5=C6

Angles: C1–C2–O3 122°, C1–C2–C4 115°, O3–C2–C4 123°, C2–C4–C5 115°, C4–C5–C6 127°, C5–C6–C7 123°, C5–C6–C10 123°, C7–C6–C10 113°, C6–C7–F8 110°, C6–C7–F9 112°, F8–C7–F9 106°, C6–C10–C11 122°, C6–C10–C12 118°, C11–C10–C12 60°, C10–C11–C12 60°, C10–C12–C11 60°

## O=C(O)Cc1ncccc1Cc1ccccc1

atom x y z
O1 266.9 164.2 273.8
C2 202.1 63.5 262.5
O3 207.6 -34.7 352.3
C4 103.9 46.2 147.0
C5 85.7 -92.7 91.3
N6 80.6 -192.0 180.7
C7 61.4 -317.3 139.0
C8 46.0 -349.7 5.3
C9 51.2 -246.6 -87.7
C10 70.9 -115.4 -46.5
C11 72.6 -3.0 -146.7
C12 -46.2 90.0 -134.9
C13 -29.4 227.8 -146.4
C14 -138.2 313.8 -137.1
C15 -265.7 262.7 -116.0
C16 -283.5 125.3 -104.2
C17 -174.5 39.6 -113.4
H18 154.3 -110.1 318.1
H19 134.1 116.4 70.1
H20 6.9 80.9 184.0
H21 58.7 -393.3 215.9
H22 30.6 -452.1 -24.9
H23 39.6 -267.9 -193.2
H24 164.4 55.1 -136.5
H25 74.7 -46.4 -246.8
H26 69.9 268.3 -161.9
H27 -123.2 420.5 -145.6
H28 -350.4 329.4 -108.0
H29 -382.3 84.8 -87.3
H30 -189.2 -67.1 -103.0

Bonds of each atom but hydrogen, with their lengths:
O1: C2 120.3
C2: O1 120.3, O3 133.2, C4 152.6
O3: C2 133.2, H18 98.5
C4: C2 152.6, C5 150.8, H19 108.4, H20 109.5
C5: C4 150.8, N6 133.7, C10 140.4
N6: C5 133.7, C7 133.4
C7: N6 133.4, C8 138.4, H21 108.2
C8: C7 138.4, C9 138.9, H22 107.9
C9: C8 138.9, C10 138.9, H23 108.3
C10: C5 140.4, C9 138.9, C11 150.6
C11: C10 150.6, C12 151.3, H24 109.1, H25 109.1
C12: C11 151.3, C13 139.3, C17 139.5
C13: C12 139.3, C14 139.0, H26 108.4
C14: C13 139.0, C15 139.0, H27 108.1
C15: C14 139.0, C16 139.0, H28 108.1
C16: C15 139.0, C17 139.0, H29 108.1
C17: C12 139.5, C16 139.0, H30 108.2

Double bond: O1=C2
Aromatic bonds: C5:N6, C5:C10, N6:C7, C7:C8, C8:C9, C9:C10, C12:C13, C12:C17, C13:C14, C14:C15, C15:C16, C16:C17

Angles: O1–C2–O3 122°, O1–C2–C4 121°, O3–C2–C4 117°, C2–C4–C5 118°, C4–C5–N6 116°, C4–C5–C10 122°, N6–C5–C10 122°, C5–N6–C7 120°, N6–C7–C8 123°, C7–C8–C9 118°, C8–C9–C10 121°, C5–C10–C9 117°, C5–C10–C11 122°, C9–C10–C11 121°, C10–C11–C12 113°, C11–C12–C13 120°, C11–C12–C17 121°, C13–C12–C17 119°, C12–C13–C14 121°, C13–C14–C15 120°, C14–C15–C16 120°, C15–C16–C17 120°, C12–C17–C16 121°

## C#CCOC(=N)CCO

atom x y z
C1 -332.4 -132.5 -135.7
C2 -237.4 -58.6 -139.2
C3 -122.7 31.0 -145.1
O4 -50.0 16.8 -22.5
C5 62.0 92.5 -12.9
N6 95.2 169.2 -108.3
C7 131.2 68.5 118.0
C8 157.5 -79.6 145.2
O9 42.0 -150.1 185.1
H10 -416.2 -197.5 -132.0
H11 -57.7 6.5 -228.9
H12 -153.8 134.6 -156.8
H13 181.0 218.1 -85.5
H14 69.3 107.7 198.9
H15 225.3 123.3 117.3
H16 203.5 -125.6 57.2
H17 228.0 -88.4 227.7
H18 -24.8 -135.8 117.5

Bonds of each atom but hydrogen, with their lengths:
C1: C2 120.4, H10 106.1
C2: C1 120.4, C3 145.7
C3: C2 145.7, O4 143.2, H11 108.8, H12 108.8
O4: C3 143.2, C5 135.5
C5: O4 135.5, N6 126.8, C7 150.0
N6: C5 126.8, H13 101.4
C7: C5 150.0, C8 152.9, H14 109.1, H15 108.9
C8: C7 152.9, O9 141.1, H16 109.4, H17 108.9
O9: C8 141.1, H18 96.1

Double bond: C5=N6
Triple bond: C1#C2

Angles: C1–C2–C3 179°, C2–C3–O4 108°, C3–O4–C5 115°, O4–C5–N6 120°, O4–C5–C7 111°, N6–C5–C7 129°, C5–C7–C8 113°, C7–C8–O9 113°

## COC[C@@H]1O[C@H]1[Si](C)(C)C

atom x y z
C1 391.6 79.8 -38.6
O2 361.7 -43.6 23.9
C3 241.4 -39.2 96.9
C4 120.0 -24.3 10.0
O5 79.7 109.0 -20.1
C6 -5.4 28.0 66.4
Si7 -173.8 -12.5 -6.0
C8 -273.1 145.2 -9.5
C9 -148.6 -77.8 -178.8
C10 -256.2 -139.6 103.1
H11 318.6 105.1 -115.5
H12 394.0 160.9 34.8
H13 489.8 69.1 -83.8
H14 242.6 43.4 169.2
H15 235.8 -133.6 151.1
H16 115.4 -92.2 -74.7
H17 1.2 59.4 170.5
H18 -287.5 185.2 91.0
H19 -371.7 128.8 -53.3
H20 -222.0 221.1 -68.8
H21 -84.9 -10.3 -236.1
H22 -102.5 -176.5 -178.5
H23 -244.2 -85.9 -230.8
H24 -356.4 -162.8 66.7
H25 -199.3 -232.6 105.4
H26 -265.9 -103.6 205.6

Bonds of each atom but hydrogen, with their lengths:
C1: O2 141.5, H11 109.0, H12 109.4, H13 108.6
O2: C1 141.5, C3 140.8
C3: O2 140.8, C4 150.0, H14 109.8, H15 109.0
C4: C3 150.0, O5 142.5, C6 147.1, H16 108.7
O5: C4 142.5, C6 145.9
C6: C4 147.1, O5 145.9, Si7 187.7, H17 108.9
Si7: C6 187.7, C8 186.4, C9 186.4, C10 186.7
C8: Si7 186.4, H18 109.1, H19 109.1, H20 109.0
C9: Si7 186.4, H21 109.1, H22 108.9, H23 109.1
C10: Si7 186.7, H24 109.1, H25 109.0, H26 109.1

Angles: C1–O2–C3 112°, O2–C3–C4 113°, C3–C4–O5 116°, C3–C4–C6 120°, O5–C4–C6 60°, C4–O5–C6 61°, C4–C6–O5 58°, C4–C6–Si7 123°, O5–C6–Si7 114°, C6–Si7–C8 108°, C6–Si7–C9 108°, C6–Si7–C10 109°, C8–Si7–C9 111°, C8–Si7–C10 111°, C9–Si7–C10 111°